# Geometry of NC(=O)c1ccc(S)[nH]1, C5H6N2OS (calculated, isolated molecules, Å, at the energy minimum)

Rotational constants (GHz): 3.721, 0.767, 0.639

15
C5H6N2OS
O 0.3455 -2.6408 -0.1011
H 0.6816 -0.9149 1.6321
H -0.3032 2.9183 0.2271
C 0.0570 -1.6883 -0.8083
H -0.1387 -2.7185 -2.5370
C -0.1362 1.8566 0.2676
H -0.4261 1.5484 3.5706
C -0.3104 0.9168 -0.7717
N 0.3898 -0.1551 1.0400
C 0.0244 -0.3246 -0.2605
S 0.7540 1.7425 2.9664
C 0.2935 1.1609 1.3832
H -0.3039 -1.0123 -2.7172
N -0.2750 -1.8161 -2.1201
H -0.6521 1.1270 -1.7710